Geometry, computed (gas phase, Å, at the energy minimum)

18
C6H10ClP
Cl 0.6796 -1.4019 4.7532
C 0.3873 -0.0540 2.4131
H -2.6163 0.3916 -1.6865
H 1.9815 0.0786 -2.4294
C -0.0477 -0.1816 -0.2225
C 1.0377 0.5806 -2.6318
C -1.7247 0.7715 -2.1813
H 1.3451 0.4237 2.6199
C 0.1501 -0.0978 0.9722
H -0.5748 -1.9444 2.8445
H -0.3831 0.5432 2.9013
C 0.3844 -1.4597 2.9945
P -0.3444 -0.4187 -1.9488
H -1.9335 0.8502 -3.2483
H 1.0637 1.5835 -2.2083
H 0.9107 0.6464 -3.7124
H -1.4838 1.7568 -1.7848
H 1.1682 -2.0680 2.5553
SMILES: CP(C)C#CCCCl

16
C5H7F2NO
N 0.5602 -1.2860 0.8492
O -1.0485 -0.8719 2.5258
H -2.1075 1.5337 0.6215
H 0.9707 0.4748 -2.0655
C -0.1502 0.6719 0.7194
H -0.2135 -0.8133 -1.7216
H -1.8413 0.2382 -0.5578
H 0.2546 1.5131 1.2770
C 0.9374 -0.1637 -0.0130
C -1.3779 1.0815 -0.0471
F -1.0331 2.0208 -1.0122
C 0.7753 -0.4246 -1.4849
F 1.7019 -1.3927 -1.8524
H 1.9475 0.1966 0.1819
C -0.3563 -0.5894 1.5862
H 0.9807 -2.1889 0.9933
SMILES: O=C1N[C@@H](CF)[C@H]1CF

26
C9H6F6N2O3
F -3.5327 0.4088 -1.1106
F 1.2367 0.1634 -2.2231
F 2.0555 2.1432 -2.2228
N 3.2335 1.5362 1.7002
H -2.5320 -2.0558 1.4549
C 1.0272 -0.0546 0.9710
H 2.6287 2.8317 0.2080
O 0.5072 1.6221 -0.7044
H 3.6379 0.1079 3.1215
N -1.1193 -0.5336 -0.1188
C 0.9572 1.4381 -1.9758
C 2.9642 0.3852 2.3227
C -2.2506 -1.4052 -0.3087
F 0.0013 1.8368 -2.7874
C -3.1231 -0.8258 -1.4120
F -2.4301 -0.7524 -2.5516
F -4.1899 -1.5807 -1.6223
H -1.8794 -2.3718 -0.6504
H 1.6930 -1.3472 2.5306
O -0.1794 -2.0774 1.2132
C 2.4204 1.8978 0.7116
C 1.8874 -0.4268 2.0008
O -3.0463 -1.5389 0.8261
H -1.1662 0.4362 -0.3830
C 1.3300 1.1341 0.3150
C -0.1312 -0.9714 0.6953
SMILES: O=C(N[C@@H](O)C(F)(F)F)c1ccncc1OC(F)(F)F

24
C8H14O2
C 0.1600 1.7084 0.3862
O -0.5881 -1.9743 -1.0337
H -2.6461 0.0874 0.2273
C 0.8469 1.1607 1.5986
C -0.8797 1.1819 -0.2685
H 2.8524 1.3201 0.7899
C 2.2225 0.5701 1.2759
H 0.5688 2.6336 -0.0081
H 2.7140 0.2882 2.2085
H -1.1644 -0.5529 0.9730
C -1.4255 -1.0942 -1.0638
H -3.3627 -1.1723 -1.9294
H -2.3514 0.1057 -2.5782
H 3.1429 -1.0272 0.1773
C -2.3456 -0.9306 -2.2411
H 0.2472 0.3894 2.0769
H 0.7311 -1.9875 0.3730
H -2.0441 -1.5885 -3.0493
C -1.5811 -0.1050 0.0752
C 2.1368 -0.6521 0.3813
O 1.3698 -1.6604 1.0180
H 0.9702 1.9684 2.3227
H 1.6835 -0.3817 -0.5762
H -1.2575 1.7128 -1.1355
SMILES: CC(=O)C/C=C\CCCO